Computed proton affinities (isolated molecules, 298.15 K, machine-learned potential, ±2 kJ/mol):

**CC(C)OS(C)(=O)=O**

ion formed: atom | proton affinity (kJ/mol)
- CC(C)OS(C)(=O)=[OH+]: O | 812.2
- CC(C)[OH+]S(C)(=O)=O: O | 754.4

**CC(C=O)OS(C)(=O)=O**

- CC(C=O)OS(C)(=O)=[OH+]: O | 826.2
- CC(C=O)[OH+]S(C)(=O)=O: O | 758.7

**CC(CCO)OS(C)(=O)=O**

- CC(CC[OH2+])OS(C)(=O)=O: O | 865.5
- CC(CCO)OS(C)(=O)=[OH+]: O | 860.8

**CC(CCl)OS(C)(=O)=O**

- CC(CCl)OS(C)(=O)=[OH+]: O | 816.0
- CC(CCl)[OH+]S(C)(=O)=O: O | 752.0

**CC(CO)OS(C)(=O)=O**

- CC(CO)OS(C)(=O)=[OH+]: O | 850.8
- CC(CO)[OH+]S(C)(=O)=O: O | 775.9

**CC(Cl)OS(C)(=O)=O**

- CC(Cl)OS(C)(=O)=[OH+]: O | 783.5
- CC(Cl)[OH+]S(C)(=O)=O: O | 716.0

**CC(N)OS(C)(=O)=O**

- CC([NH3+])OS(C)(=O)=O: N | 888.7

**CC(OC(F)(F)F)OS(C)(=O)=O**

- CC(OC(F)(F)F)OS(C)(=O)=[OH+]: O | 784.5
- CC(OC(F)(F)F)[OH+]S(C)(=O)=O: O | 716.3